Computed enthalpies of isomers (gas phase, 298.15 K):

C7H13NO2S (±2 kJ/mol)

isomer: enthalpy above the lowest of these (kJ/mol)
- CC(=O)ON1CCC(S)CC1: 0.0
- CN(C)CC#CCS(C)(=O)=O: 139.3
- CC(=O)/C=C/N(C)C[S@@](C)=O: 33.9
- O/N=C\[C@@H]1CCSC[C@@H](O)C1: 63.7

C10H16ClF3N2O (±1.1 kJ/mol)

- OCC[C@@H]1N[C@@H]2NCC[C@H]2C[C@]1(Cl)C(F)(F)F: 11.2
- OCC[C@@H]1N[C@@H]2NCC[C@@H]2C[C@@]1(Cl)C(F)(F)F: 0.0
- OCC[C@@H]1N[C@H]2NCC[C@@H]2C[C@@]1(Cl)C(F)(F)F: 29.6
- OCC[C@@H]1N[C@@H]2NCC[C@H]2C[C@@]1(Cl)C(F)(F)F: 4.4

C14H19N2PS (±1.2 kJ/mol)

- C#Cc1ccc(/N=N/[C@@H]2CCCC[C@H]2P(C)C)s1: 1.7
- C#Cc1ccc(/N=N/[C@@H]2CCCC[C@@H]2P(C)C)s1: 0.0

C9H11NOS (±2 kJ/mol)

- Cc1cccc(C(=O)NCS)c1: 0.0
- CNC(=O)c1cccc(SC)c1: 16.3
- C=C[C@@H](S)N/C=C\c1ccco1: 229.7

C18H25N3OS2 (±1.4 kJ/mol)

- CO[C@@]1(C(C)C)C[C@H](CSc2ccc3ncnnc3c2)CCCS1: 5.2
- CO[C@@]1(C(C)C)C[C@@H](CSc2ccc3ncnnc3c2)CCCS1: 0.0

C13H13NO (±1 kJ/mol)

- N#CC/C=C/C(=O)CCc1ccccc1: 0.0
- N#CC/C=C\C(=O)CCc1ccccc1: 4.5